**Conformers, computed (isolated molecules, atoms numbered as in the SMILES, hydrogens last, from a machine-learned potential, ±0.4 kJ/mol)**

**O=C(O/C=N\O)[C@@]1(OCc2cnnnc2)OC[C@@H]2CCCS[C@@H]21**

conformer	shape	relative energy (kJ/mol)
1	O1-C2-O3-C4 -1°; C2-O3-C4-N5 179°; C4-N5-O6-H25 180°; O1-C2-C7-O8 -2°; C2-C7-O8-C9 67°; C17 on C18 equatorial; C7 on C23 axial	0.00
2	O1-C2-O3-C4 2°; C2-O3-C4-N5 -180°; C4-N5-O6-H25 -176°; O1-C2-C7-O8 135°; C2-C7-O8-C9 136°; C17 on C18 axial; C7 on C23 equatorial	11.96
3	O1-C2-O3-C4 -1°; C2-O3-C4-N5 175°; C4-N5-O6-H25 180°; O1-C2-C7-O8 -4°; C2-C7-O8-C9 72°	16.75
4	O1-C2-O3-C4 -13°; C2-O3-C4-N5 -70°; C4-N5-O6-H25 179°; O1-C2-C7-O8 -148°; C2-C7-O8-C9 69°; C17 on C18 axial; C7 on C23 equatorial	23.49
5	O1-C2-O3-C4 0°; C2-O3-C4-N5 179°; C4-N5-O6-H25 180°; O1-C2-C7-O8 132°; C2-C7-O8-C9 95°	23.56

**O=C(O/C=N\O)[C@@H]1CCCSC1**

conformer	shape	relative energy (kJ/mol)
1	O1-C2-O3-C4 0°; C2-O3-C4-N5 -177°; C4-N5-O6-H14 -180°; O1-C2-C7-C8 112°; C2 on C7 equatorial	0.00
2	O1-C2-O3-C4 0°; C2-O3-C4-N5 178°; C4-N5-O6-H14 180°; O1-C2-C7-C8 9°; C2 on C7 equatorial	0.51
3	O1-C2-O3-C4 0°; C2-O3-C4-N5 -180°; C4-N5-O6-H14 180°; O1-C2-C7-C8 -116°; C2 on C7 equatorial	2.53